# Computed isomers (isolated molecules, 298.15 K)

## C10H13ClS (±0.9 kJ/mol)

isomer: ΔH relative to the lowest isomer listed (kJ/mol)
- Cl[C@@H]1CC[C@H](c2cccs2)CC1: 1
- Cl[C@@H]1CC[C@@H](c2cccs2)CC1: 0

## C11H9NO3 (±3 kJ/mol)

- C#C[C@H](C)Oc1cnc(O)c2cocc12: 370
- COC(=O)c1cc(-c2ccccc2)no1: 215
- CC(=O)Oc1cc(-c2ccccc2)no1: 204
- CC(=O)Oc1cc(-c2ccccc2)on1: 203
- COC(=O)c1nc(-c2ccccc2)co1: 123
- CC(=O)Oc1coc(-c2ccccc2)n1: 94
- COc1cccc2ccnc(C(=O)O)c12: 90
- Cc1cc(C(=O)O)nc2cccc(O)c12: 0

## C6H8N2O5 (±1 kJ/mol)

- CC(=O)N[C@H](O)/C=C\C(=O)[N+](=O)[O-]: 5
- CC(=O)N[C@H](O)/C=C/C(=O)[N+](=O)[O-]: 0

## C4H10OSSi (±0.7 kJ/mol)

- C[S@](=O)/C=C\C[SiH3]: 8
- C[S@](=O)/C=C/C[SiH3]: 0

## C3H5ClF3NO (±1.7 kJ/mol)

- NC[C@H](Cl)OC(F)(F)F: 16
- N[C@H](Cl)COC(F)(F)F: 0

## C7H10Cl2FNO2 (±1 kJ/mol)

- CO[C@]1(Cl)N[C@@]2(F)COCC[C@@]21Cl: 78
- CO[C@]1(Cl)N[C@]2(F)COCC[C@]21Cl: 68
- CO[C@]1(Cl)N[C@@]2(F)COCC[C@]21Cl: 4
- CO[C@]1(Cl)N[C@]2(F)COCC[C@@]21Cl: 0